**Fish of single atoms of O and Si, Si6O9, calculated**

Start (Å):
Si (5.31, 0.04, 0.11); O (3.73, 0.89, -0.02); O (2.05, 1.65, 0.04); Si (0.26, 2.58, 0.01); Si (-1.19, 1.68, 0.00); O (-2.59, 0.31, -0.14); Si (-4.07, -0.86, 0.02); Si (-5.48, -1.83, -0.05); O (-5.41, 0.04, 0.01); O (-5.46, 1.82, -0.06); O (-4.02, 0.86, 0.02); Si (-1.17, -1.71, 0.13); O (0.33, -2.65, 0.04); O (2.02, -1.69, 0.08); O (3.70, -0.97, -0.11)

Relaxed: Si5O6, SiO (silicon monoxide) and O2
Energy released: 4158 kJ/mol, ±2%

Relaxed positions (Å):
Si 3.92 1.43 0.41
O 3.07 0.60 1.34
O -0.82 2.58 -1.22
Si 0.58 1.80 -1.59
Si -2.37 2.68 -0.68
O -1.35 -1.01 -0.13
Si -2.03 -0.04 0.97
Si -4.52 -1.76 0.98
O -3.35 -0.82 1.58
O -4.82 -2.07 -0.48
O -2.51 1.37 0.33
Si -0.63 -1.21 -1.61
O 0.08 0.26 -1.85
O 1.23 -1.70 1.58
O 1.54 -1.94 0.44


**Spider of single atoms of Al and O, Al18O20**

Start (Å):
O (1.88, -0.02, -0.08); O (-0.45, 1.56, 0.06); Al (-1.39, 0.77, -0.15); O (-1.59, -0.70, 0.04); Al (-0.40, -1.61, 0.08); O (0.94, -1.41, 0.13); Al (3.19, 1.33, 0.84); O (4.58, 1.92, 1.41); Al (5.49, 2.27, 0.13); O (6.53, 2.80, -1.22); Al (1.23, 3.12, 0.84); O (1.86, 4.48, 1.34); Al (2.31, 5.65, 0.08); O (2.68, 6.58, -1.26); Al (-1.23, 3.09, 0.83); O (-1.91, 4.48, 1.44); Al (-2.45, 5.56, 0.16); O (-2.83, 6.52, -1.19); Al (-3.09, 1.26, 0.87); O (-4.46, 1.86, 1.40); Al (-5.52, 2.23, 0.16); O (-6.54, 2.77, -1.18); Al (-3.09, -1.32, 0.84); O (-4.39, -1.91, 1.43); Al (-5.64, -2.39, 0.06); O (-6.48, -2.72, -1.19); Al (-1.26, -3.13, 0.78); O (-1.77, -4.54, 1.40); Al (-2.27, -5.59, 0.18); O (-2.75, -6.58, -1.31); Al (1.27, -3.05, 0.75); O (1.85, -4.57, 1.40); Al (2.29, -5.45, 0.08); O (2.83, -6.46, -1.16); Al (3.16, -1.24, 0.84); O (4.42, -1.76, 1.35); Al (5.53, -2.26, 0.07); O (6.58, -2.66, -1.14)

Relaxed: Al14O16 and 2 Al2O2
Energy released: 63.6 eV, ±2%

Heated to 2200 K, 1.5 ps at each temperature: Al14O16 and Al4O4


**Table of single atoms of H, O and Si, Si8H6O7**

Start (Å):
Si -3.11 -2.05 0.04
O -1.52 -1.98 -0.07
Si 1.33 -1.97 0.00
O 2.73 -2.03 0.08
H 2.97 -0.86 0.01
Si 2.94 0.54 0.13
O 2.95 2.06 -0.06
H 1.48 2.02 -0.16
Si 0.16 2.01 0.07
O -1.32 2.05 0.04
H -2.75 1.97 -0.03
Si -3.03 0.84 -0.10
O -3.04 -0.61 0.02
H -3.01 -2.05 -1.42
Si -3.01 -2.00 -3.00
O -2.95 1.86 -1.54
H -2.81 2.03 -2.93
Si 3.02 -1.95 -1.52
O 3.04 -1.92 -2.91
H 3.06 2.03 -1.52
Si 3.02 1.88 -2.93

Relaxed: Si8H6O7
Energy released: 925 kcal/mol, ±2%